# Electron affinities of radicals (computed, gas phase, 298.15 K, from a machine-learned potential, ±0.02 eV)

radical: anion | electron affinity (eV)
[NH]C12CCCCC1CC2: [NH-]C12CCCCC1CC2 | 1.024
C=C(C)C(=O)[C]1CC1: C=C(C)C(=O)[C-]1CC1 | 1.804
C=C[C]1CC(S)OC1=O: C=C[C-]1CC(S)OC1=O | 2.124
CC(CCC[O])ON=O: CC(CCC[O-])ON=O | 2.253
CCC(C[O])CO: CCC(C[O-])CO | 2.601
C=CC1CC([S])OC1=O: C=CC1CC([S-])OC1=O | 2.887